Conformers (calculated, gas phase, atoms numbered as in the SMILES, hydrogens last, machine-learned potential, ±0.4 kJ/mol)

**O=[N+]([O-])c1cc(CO)on1**

conformer,shape,relative energy (kJ/mol)
1,O1-N2-C4-C5 2°; C5-C6-C7-O8 -13°; C6-C7-O8-H14 -72°,0.00
2,O1-N2-C4-C5 0°; C5-C6-C7-O8 0°; C6-C7-O8-H14 -180°,0.76
3,O1-N2-C4-C5 -1°; C5-C6-C7-O8 -59°; C6-C7-O8-H14 -66°,2.66

**C[Si](C)(C)c1cc2c(S(=O)(=O)c3ccccn3)cncc2[nH]1**

conformer,shape,relative energy (kJ/mol)
1,C1-Si2-C5-C6 -83°; C7-C8-S9-O10 164°; C8-S9-C12-C13 -116°,0.00
2,C1-Si2-C5-C6 5°; C7-C8-S9-O10 35°; C8-S9-C12-C13 125°,1.41
3,C1-Si2-C5-C6 10°; C7-C8-S9-O10 171°; C8-S9-C12-C13 123°,1.54
4,C1-Si2-C5-C6 17°; C7-C8-S9-O10 38°; C8-S9-C12-C13 124°,1.57
5,C1-Si2-C5-C6 -176°; C7-C8-S9-O10 -38°; C8-S9-C12-C13 -125°,2.03

**CC(C)[C@H]1C[C@H](CO)C(=O)O1**

conformer,shape,relative energy (kJ/mol)
1,C1-C2-C4-C5 70°; C5-C6-C7-O8 179°; C6-C7-O8-H25 54°; hydrogen bond O8-H···O10 2.09 Å,0.00
2,C1-C2-C4-C5 -56°; C5-C6-C7-O8 178°; C6-C7-O8-H25 52°; hydrogen bond O8-H···O10 2.09 Å,0.33
3,C1-C2-C4-C5 -52°; C5-C6-C7-O8 -61°; C6-C7-O8-H25 -75°,2.69
4,C1-C2-C4-C5 61°; C5-C6-C7-O8 -180°; C6-C7-O8-H25 45°; hydrogen bond O8-H···O10 2.16 Å,3.00
5,C1-C2-C4-C5 62°; C5-C6-C7-O8 -52°; C6-C7-O8-H25 -167°,5.99

**CC(C)[C@H]1C[C@@H](CO)C(=O)O1**

conformer,shape,relative energy (kJ/mol)
1,C1-C2-C4-C5 -176°; C5-C6-C7-O8 -180°; C6-C7-O8-H25 -55°; hydrogen bond O8-H···O10 2.09 Å,0.00
2,C1-C2-C4-C5 -177°; C5-C6-C7-O8 62°; C6-C7-O8-H25 74°,1.53
3,C1-C2-C4-C5 64°; C5-C6-C7-O8 -179°; C6-C7-O8-H25 -55°; hydrogen bond O8-H···O10 2.10 Å,2.95
4,C1-C2-C4-C5 -61°; C5-C6-C7-O8 62°; C6-C7-O8-H25 74°,4.31
5,C1-C2-C4-C5 -176°; C5-C6-C7-O8 -64°; C6-C7-O8-H25 -176°,9.58

**CC(C)/C=C\OCS**

conformer,shape,relative energy (kJ/mol)
1,C1-C2-C4-C5 -124°; C4-C5-O6-C7 -170°; C5-O6-C7-S8 -70°; O6-C7-S8-H20 -67°,0.00
2,C1-C2-C4-C5 118°; C4-C5-O6-C7 143°; C5-O6-C7-S8 -77°; O6-C7-S8-H20 75°,0.80
3,C1-C2-C4-C5 62°; C4-C5-O6-C7 -165°; C5-O6-C7-S8 71°; O6-C7-S8-H20 68°,6.37
4,C1-C2-C4-C5 117°; C4-C5-O6-C7 -162°; C5-O6-C7-S8 -173°; O6-C7-S8-H20 -73°,8.17
5,C1-C2-C4-C5 -110°; C4-C5-O6-C7 -146°; C5-O6-C7-S8 77°; O6-C7-S8-H20 -75°,9.68

**CC(C)[C@H]1C[C@@H](/C=N/[C@H]2CCCc3ncncc3CC2)[C@H]1CCO**

conformer,shape,relative energy (kJ/mol)
1,C1-C2-C4-C5 60°; C5-C6-C7-N8 16°; C7-N8-C9-C10 121°; C6-C21-C22-C23 -85°; C21-C22-C23-O24 -64°,0.00
2,C1-C2-C4-C5 66°; C5-C6-C7-N8 43°; C7-N8-C9-C10 123°; C6-C21-C22-C23 82°; C21-C22-C23-O24 -48°; hydrogen bond O24-H···N8 1.82 Å,21.73
3,C1-C2-C4-C5 52°; C5-C6-C7-N8 -134°; C7-N8-C9-C10 123°; C6-C21-C22-C23 -178°; C21-C22-C23-O24 172°,25.16
4,C1-C2-C4-C5 61°; C5-C6-C7-N8 14°; C7-N8-C9-C10 -83°; C6-C21-C22-C23 -86°; C21-C22-C23-O24 173°,26.65